**Reaction enthalpies from bond strengths, calculated (isolated molecules, 298.15 K, bond dissociation enthalpies in kJ/mol, ±2 kJ/mol)**

CC(=O)CC(=O)c1ccc(C(F)(F)F)cc1 + bromine, BrBr -> FC(F)(F)c1ccc(Br)cc1 + CC(=O)CC(=O)Br; broken C-C in CC(=O)CC(=O)c1ccc(C(F)(F)F)cc1 412.0, Br-Br in bromine, BrBr 192.5; formed C-Br in FC(F)(F)c1ccc(Br)cc1 342.3, C-Br in CC(=O)CC(=O)Br 284.7; ΔH 604.5 - 627.0 = -22.5 kJ/mol

CC(=O)CC(N)=O + bromine, BrBr -> hydrogen bromide, Br + NC(=O)CC(=O)CBr; broken H-C in CC(=O)CC(N)=O 402.6, Br-Br in bromine, BrBr 192.5; formed H-Br in hydrogen bromide, Br 364.7, C-Br in NC(=O)CC(=O)CBr 258.1; ΔH 595.1 - 622.8 = -27.7 kJ/mol

CC(=O)CCC(=O)c1ccc(C#N)cc1 + hydrogen fluoride, F -> CC(=O)CF + CC(=O)c1ccc(C#N)cc1; broken C-C in CC(=O)CCC(=O)c1ccc(C#N)cc1 337.6, F-H in hydrogen fluoride, F 570.3; formed C-F in CC(=O)CF 438.0, C-H in CC(=O)c1ccc(C#N)cc1 404.1; ΔH 907.9 - 842.1 = 65.8 kJ/mol

CC(=O)CCl + ammonia, N -> CC(=O)C(N)Cl + hydrogen, [H][H]; broken C-H in CC(=O)CCl 373.7, N-H in ammonia, N 448.6; formed C-N in CC(=O)C(N)Cl 342.1, H-H in hydrogen, [H][H] 435.4; ΔH 822.3 - 777.5 = 44.8 kJ/mol